**Computed geometry (isolated molecules, Å, at the energy minimum)**

21
C7H10NO2P
H 0.34 1.69 -4.72
H 1.54 1.68 -3.40
O 0.44 0.63 0.44
C -0.26 -0.54 0.43
H 1.60 -0.46 2.64
C 1.15 -1.45 2.64
C -0.08 0.25 -1.61
P -0.56 -1.43 1.99
C 0.48 1.68 -3.65
H 0.05 2.57 -3.20
C -0.61 -0.83 -0.85
H -1.35 -0.37 4.00
H 1.13 -1.83 3.66
H -0.60 0.84 2.94
H -1.17 -1.68 -1.21
C -0.17 0.45 -3.08
H 1.76 -2.12 2.03
O -0.75 -0.37 -3.75
N 0.54 1.11 -0.85
H -2.23 0.22 2.59
C -1.25 -0.04 2.97

Structure: CC(=O)c1cc(P(C)C)on1

30
C10H14N4OS
C -1.79 4.68 -1.08
N -0.66 -1.93 -0.91
H 1.46 -0.45 -0.31
H 3.10 -1.85 2.15
C -0.67 1.14 -0.52
H -0.70 0.52 1.49
C 1.58 -2.46 -0.20
C -1.11 3.49 -1.28
H -1.64 5.53 -1.74
H -0.58 -1.89 1.15
N -2.66 4.85 -0.08
S 1.96 -3.67 1.08
H -0.51 -1.28 -1.68
C 3.38 -2.85 1.83
C -1.37 2.47 -0.38
H 2.46 -2.33 -0.83
H 4.21 -2.80 1.12
N 1.18 -1.17 0.35
H -0.41 3.35 -2.09
H -3.53 3.93 1.54
H 0.59 -3.20 -2.04
H 3.68 -3.44 2.69
H -0.03 -3.90 -0.55
O 0.09 0.98 -1.45
C -2.83 3.80 0.72
H -2.05 -0.04 0.55
C -0.29 -1.24 0.32
C -0.97 0.10 0.52
N -2.23 2.61 0.63
C 0.35 -2.98 -1.01

Structure: CS[C@H]1CN[C@H](CC(=O)c2ccncn2)N1